Enthalpies of isomers (computed, gas phase, 298.15 K, ±0.016 eV)

C6H9FO

isomer: relative enthalpy (eV)
- C=C(C)CC(=O)CF: 0.816
- C=C(/C=C/CF)CO: 1.401
- C=CC[C@@H](C=O)CF: 1.082
- C=CCOC/C=C/F: 1.998
- C=CC/C=C\OCF: 1.634
- O=C1CCCC[C@@H]1F: 0.000

C3H7O5P

- O=P(O)(O)OC[C@@H]1CO1: 1.239
- CC(=O)COP(=O)(O)O: 0.000

C11H12S

- C#CC/C=C/S[C@@H](C=C)CC#C: 0.000
- C#CC/C=C\S[C@@H](C=C)CC#C: 0.024